Bonds broken and formed, computed (gas phase, 298.15 K, bond dissociation enthalpies in kJ/mol, ±2 kJ/mol)

NCc1coc(C=O)n1 + hydrogen chloride (Cl) → NC(Cl)c1coc(C=O)n1 + hydrogen ([H][H])
Broken: C-H in NCc1coc(C=O)n1 340.6, Cl-H in hydrogen chloride (Cl) 431.1
Formed: C-Cl in NC(Cl)c1coc(C=O)n1 289.1, H-H in hydrogen ([H][H]) 435.4
ΔH = 771.7 - 724.5 = 47.2 kJ/mol

NCc1coc(Cl)n1 + chlorine (ClCl) → NC(Cl)c1coc(Cl)n1 + hydrogen chloride (Cl)
Broken: C-H in NCc1coc(Cl)n1 339.1, Cl-Cl in chlorine (ClCl) 242.0
Formed: C-Cl in NC(Cl)c1coc(Cl)n1 287.6, H-Cl in hydrogen chloride (Cl) 431.1
ΔH = 581.1 - 718.7 = -137.6 kJ/mol